Conformers (calculated, isolated molecules, atoms numbered as in the SMILES, hydrogens last, from a machine-learned potential, ±0.4 kJ/mol):

**COc1ccc(/N=C/C=C/[SiH3])cc1**

| conformer | shape | ΔE (kJ/mol) |
| --- | --- | --- |
| 1 | C1-O2-C3-C4 180°; C5-C6-N7-C8 37°; N7-C8-C9-C10 -179° | 0.00 |
| 2 | C1-O2-C3-C4 -1°; C5-C6-N7-C8 -146°; N7-C8-C9-C10 5° | 10.59 |
| 3 | C1-O2-C3-C4 0°; C5-C6-N7-C8 39°; N7-C8-C9-C10 5° | 10.71 |

**COc1ccc(/N=C/C=C\[SiH3])cc1**

| conformer | shape | ΔE (kJ/mol) |
| --- | --- | --- |
| 1 | C1-O2-C3-C4 -179°; C5-C6-N7-C8 -36°; N7-C8-C9-C10 -5° | 0.00 |
| 2 | C1-O2-C3-C4 -178°; C5-C6-N7-C8 -32°; N7-C8-C9-C10 0° | 0.03 |
| 3 | C1-O2-C3-C4 180°; C5-C6-N7-C8 144°; N7-C8-C9-C10 -4° | 0.34 |
| 4 | C1-O2-C3-C4 1°; C5-C6-N7-C8 -146°; N7-C8-C9-C10 179° | 3.36 |

**COc1ccc(/N=C\C=C\[SiH3])cc1**

| conformer | shape | ΔE (kJ/mol) |
| --- | --- | --- |
| 1 | C1-O2-C3-C4 180°; C5-C6-N7-C8 -126°; N7-C8-C9-C10 -177° | 0.00 |
| 2 | C1-O2-C3-C4 180°; C5-C6-N7-C8 -128°; N7-C8-C9-C10 -175° | 0.01 |
| 3 | C1-O2-C3-C4 -1°; C5-C6-N7-C8 -128°; N7-C8-C9-C10 -177° | 0.18 |
| 4 | C1-O2-C3-C4 -180°; C5-C6-N7-C8 -64°; N7-C8-C9-C10 -31° | 16.49 |
| 5 | C1-O2-C3-C4 -180°; C5-C6-N7-C8 -117°; N7-C8-C9-C10 32° | 16.54 |